**Calculated bond strengths of COC(=O)c1ccc2nc(N)[nH]c2c1 (gas phase, 298.15 K, machine-learned potential, ±0.03 eV)**

bond: radicals formed, bond dissociation enthalpy (eV)
C-O: [CH3] + Nc1nc2ccc(C([O])=O)cc2[nH]1, 3.764
C-O: C[O] + Nc1nc2ccc([C]=O)cc2[nH]1, 4.334
C-C: CO[C]=O + Nc1nc2cc[c]cc2[nH]1, 4.758
C-N: COC(=O)c1ccc2n[c][nH]c2c1 + [NH2], 4.876
C-H: [CH2]OC(=O)c1ccc2nc(N)[nH]c2c1 + [H], 4.291
C-H: COC(=O)c1[c]cc2nc(N)[nH]c2c1 + [H], 4.938
C-H: COC(=O)c1c[c]c2nc(N)[nH]c2c1 + [H], 4.975
N-H: COC(=O)c1ccc2nc([NH])[nH]c2c1 + [H], 3.835
N-H: COC(=O)c1ccc2c(c1)[N]C(N)=N2 + [H], 3.837
C-H: COC(=O)c1[c]c2[nH]c(N)nc2cc1 + [H], 4.971